Conformers (calculated, gas phase, atoms numbered as in the SMILES, hydrogens last, ±0.4 kJ/mol):

N[C@@H]1CO[C@@H](N)C1:

conformer	shape	ΔE (kJ/mol)
1	H8-N1-C2-C3 178°; O4-C5-N6-H14 54°	0.00
2	H8-N1-C2-C3 -67°; O4-C5-N6-H14 -57°	0.31
3	H8-N1-C2-C3 50°; O4-C5-N6-H14 -57°	0.43
4	H8-N1-C2-C3 -177°; O4-C5-N6-H14 -57°	4.27
5	H8-N1-C2-C3 -69°; O4-C5-N6-H14 -57°	11.14

17
N[C@@H]1CO[C@@H](N)C1 conformer 1, 0.00 kJ/mol
N 1.27 1.05 -1.22
C -0.07 0.47 -1.09
C -0.85 1.22 -0.02
O -0.61 0.57 1.22
C 0.23 -0.59 1.01
N -0.13 -1.67 1.87
C 0.05 -0.91 -0.46
H 1.81 0.54 -1.91
H 1.21 2.01 -1.54
H -0.62 0.44 -2.03
H -0.54 2.26 0.04
H -1.92 1.19 -0.23
H 1.26 -0.31 1.23
H -1.12 -1.88 1.76
H 0.02 -1.42 2.84
H -0.87 -1.47 -0.60
H 0.88 -1.50 -0.86

17
N[C@@H]1CO[C@@H](N)C1 conformer 2, 0.31 kJ/mol
N -0.93 2.00 0.15
C -0.04 1.09 -0.57
C -0.74 -0.14 -1.15
O -0.95 -0.98 -0.02
C 0.20 -0.85 0.86
N 1.07 -1.99 0.85
C 0.93 0.41 0.39
H -1.58 2.43 -0.49
H -1.48 1.46 0.81
H 0.48 1.66 -1.34
H -0.10 -0.64 -1.89
H -1.71 0.07 -1.59
H -0.21 -0.75 1.86
H 0.56 -2.83 1.10
H 1.47 -2.13 -0.06
H 1.20 1.07 1.22
H 1.84 0.12 -0.13

17
N[C@@H]1CO[C@@H](N)C1 conformer 3, 0.43 kJ/mol
N 2.21 0.15 0.10
C 0.92 0.77 0.38
C 0.20 -0.05 1.43
O -0.35 -1.15 0.71
C -0.74 -0.69 -0.60
N -2.16 -0.64 -0.80
C -0.10 0.69 -0.76
H 2.08 -0.84 -0.08
H 2.62 0.54 -0.74
H 1.09 1.79 0.70
H -0.60 0.55 1.90
H 0.86 -0.43 2.20
H -0.34 -1.42 -1.30
H -2.57 -1.55 -0.63
H -2.59 0.01 -0.16
H 0.34 0.83 -1.74
H -0.87 1.45 -0.63

17
N[C@@H]1CO[C@@H](N)C1 conformer 4, 4.27 kJ/mol
N -1.86 -0.13 1.42
C -0.56 0.03 0.79
C -0.46 1.37 0.07
O 0.60 1.24 -0.87
C 0.91 -0.15 -1.09
N 2.23 -0.51 -0.62
C -0.17 -0.92 -0.34
H -1.90 -0.99 1.94
H -2.58 -0.17 0.71
H 0.19 -0.01 1.58
H -0.24 2.20 0.74
H -1.40 1.58 -0.44
H 0.89 -0.32 -2.16
H 2.92 0.07 -1.08
H 2.31 -0.33 0.37
H -1.04 -1.06 -0.99
H 0.17 -1.90 -0.01

N[C@@H]1CO[C@@H](N[N+](=O)[O-])C1:

conformer	shape	ΔE (kJ/mol)
1	H11-N1-C2-C3 179°; O4-C5-N6-N7 -72°; C5-N6-N7-O8 -34°	0.00
2	H11-N1-C2-C3 178°; O4-C5-N6-N7 48°; C5-N6-N7-O8 31°	0.06
3	H11-N1-C2-C3 -69°; O4-C5-N6-N7 50°; C5-N6-N7-O8 30°	2.64
4	H11-N1-C2-C3 172°; O4-C5-N6-N7 -152°; C5-N6-N7-O8 -28°	2.87
5	H11-N1-C2-C3 175°; O4-C5-N6-N7 55°; C5-N6-N7-O8 -149°	4.55

19
N[C@@H]1CO[C@@H](N[N+](=O)[O-])C1 conformer 1, 0.00 kJ/mol
N 1.87 1.29 -0.72
C 0.88 0.41 -1.33
C -0.51 1.05 -1.23
O -1.05 0.67 0.04
C -0.18 -0.26 0.67
N -0.95 -1.31 1.29
N -1.65 -0.95 2.45
O -1.15 -0.13 3.18
O -2.69 -1.57 2.63
C 0.70 -0.82 -0.44
H 2.78 0.87 -0.75
H 1.92 2.17 -1.22
H 1.10 0.13 -2.36
H -1.16 0.68 -2.02
H -0.46 2.13 -1.29
H 0.39 0.23 1.45
H -1.63 -1.75 0.68
H 0.17 -1.60 -0.98
H 1.63 -1.22 -0.06

19
N[C@@H]1CO[C@@H](N[N+](=O)[O-])C1 conformer 2, 0.06 kJ/mol
N -1.42 -1.98 0.36
C -0.90 -0.75 0.94
C -1.44 0.44 0.17
O -0.65 0.53 -1.02
C 0.59 -0.11 -0.80
N 1.71 0.76 -1.13
N 1.69 2.05 -0.62
O 1.15 2.23 0.45
O 2.27 2.89 -1.30
C 0.59 -0.65 0.63
H -1.04 -2.79 0.85
H -2.43 -2.03 0.46
H -1.10 -0.64 2.01
H -1.33 1.36 0.75
H -2.47 0.32 -0.13
H 0.69 -0.93 -1.52
H 1.90 0.85 -2.12
H 1.08 0.06 1.30
H 1.09 -1.61 0.69

19
N[C@@H]1CO[C@@H](N[N+](=O)[O-])C1 conformer 3, 2.64 kJ/mol
N -2.48 0.61 0.32
C -1.16 0.42 0.92
C -0.10 1.41 0.44
O 0.32 0.90 -0.83
C 0.17 -0.51 -0.84
N 1.42 -1.20 -1.09
N 2.53 -0.85 -0.33
O 2.34 -0.44 0.80
O 3.61 -1.03 -0.86
C -0.55 -0.90 0.45
H -2.89 1.47 0.66
H -2.39 0.72 -0.69
H -1.27 0.45 2.00
H 0.76 1.44 1.12
H -0.48 2.41 0.28
H -0.42 -0.78 -1.72
H 1.73 -1.20 -2.05
H 0.17 -1.27 1.17
H -1.31 -1.65 0.27

19
N[C@@H]1CO[C@@H](N[N+](=O)[O-])C1 conformer 4, 2.87 kJ/mol
N -1.45 -2.27 0.05
C -0.39 -1.27 0.06
C 0.14 -1.02 1.46
O 0.65 0.32 1.46
C 0.14 1.02 0.35
N 1.30 1.23 -0.54
N 1.24 2.34 -1.35
O 0.12 2.73 -1.67
O 2.30 2.80 -1.72
C -0.91 0.12 -0.29
H -1.87 -2.32 -0.87
H -1.07 -3.18 0.24
H 0.45 -1.51 -0.60
H 0.95 -1.69 1.76
H -0.68 -1.10 2.18
H -0.25 1.99 0.66
H 2.18 1.23 -0.05
H -1.87 0.27 0.20
H -1.00 0.32 -1.35